Geometry (computed, isolated molecules, Å, at the energy minimum)

39
C12H19N3O4S
O -3.52 3.82 -3.56
C 0.60 -0.26 0.20
C -0.69 -1.64 1.88
H 2.75 -0.46 0.40
H 0.54 -1.06 -0.54
O 3.42 -0.94 3.42
C 1.86 -0.46 1.04
H 0.71 1.89 0.17
S -3.93 2.65 -2.86
H -1.58 3.16 -0.74
N -4.61 1.66 -3.94
H 0.64 -1.02 3.46
H 2.79 1.19 -0.96
H 0.54 -2.77 3.26
H 1.80 -2.61 1.14
N 3.71 -3.05 2.68
C 0.66 1.07 -0.57
H -1.54 -0.23 0.49
H 1.87 0.34 -2.20
C -1.54 2.27 -1.35
H 1.98 0.37 1.74
H -4.06 1.54 -4.77
H -1.57 -1.66 2.52
O -4.78 2.71 -1.72
H 3.39 -3.81 2.11
C 1.82 -1.76 1.84
C 0.57 -1.82 2.72
N -2.11 0.70 -2.87
H -0.62 0.51 1.79
H 4.50 -3.18 3.28
C -2.45 1.84 -2.33
H 1.80 2.10 -2.10
C -0.60 1.29 -1.34
C -0.64 -0.34 1.09
H -0.78 -2.48 1.18
O -0.93 0.34 -2.24
H -4.92 0.78 -3.53
C 1.86 1.18 -1.51
C 3.05 -1.86 2.71
SMILES: C[C@@H](c1cc(S(N)(=O)=O)no1)[C@@H]1CCC[C@H](C(N)=O)C1

40
C14H23NOS
H 3.65 -1.94 0.32
C -3.12 -0.21 -2.07
C 0.82 0.59 2.88
C 1.47 0.57 -2.10
H -2.08 1.60 -1.56
H 1.29 -0.37 3.10
H 1.50 -1.52 1.39
H 1.77 1.10 0.54
C -0.80 -0.12 -1.43
H 3.59 -0.50 2.17
H 1.32 -1.68 -0.33
C -1.05 -0.54 1.71
H -4.35 1.77 -2.09
C 3.22 -0.93 0.31
C -1.73 -2.14 -1.97
H 1.07 0.93 -3.05
C -2.98 -1.59 -2.21
H 0.03 2.72 1.31
H 2.35 1.17 -1.85
C -0.69 1.91 1.46
H -1.24 2.12 2.38
N -0.66 -1.44 -1.59
H -3.81 -2.21 -2.51
H 0.10 1.72 -0.97
H -1.74 -0.54 0.87
H -1.59 -3.21 -2.09
H -1.41 1.93 0.64
H 1.60 1.35 2.84
C 1.71 -1.02 0.44
C 0.01 0.56 1.58
H 1.78 -0.46 -2.24
S -4.69 0.51 -2.40
H 0.17 0.82 3.72
C -2.01 0.53 -1.68
C 0.99 0.34 0.39
H 3.51 -0.46 -0.63
H -1.63 -0.38 2.62
C 0.41 0.68 -1.01
O 3.82 -0.12 1.32
H -0.60 -1.53 1.77
SMILES: C[C@@H](c1cc(S)ccn1)[C@H](CCO)C(C)(C)C

47
C19H26S2
H -2.49 3.52 0.62
C -2.78 -0.97 0.40
H 0.95 -0.49 -3.57
H 1.08 -1.86 -0.67
C 4.04 -1.36 -1.00
H -0.71 0.07 -3.36
C 2.74 0.90 0.65
H 0.80 1.01 -1.61
H -4.96 -0.59 1.89
C -4.55 0.39 1.64
C 4.81 -0.16 -0.45
C 0.41 -0.01 -1.51
H 4.68 -1.86 -1.73
C -0.86 0.07 -0.71
H 3.85 -2.09 -0.21
C -1.42 1.29 -0.30
H -3.49 0.58 3.50
C -3.18 2.71 0.83
S -3.53 2.81 2.62
C -1.59 -1.04 -0.32
H -3.06 -2.85 1.53
H 4.30 -0.17 1.64
H -3.98 -2.78 -0.01
H -5.33 0.94 1.09
S -1.54 -2.81 -0.43
H -4.11 2.91 0.28
H 2.23 -1.10 1.20
H 4.80 1.39 1.03
C -2.61 1.39 0.42
C -3.33 0.24 0.79
H 2.60 1.54 -0.23
C 1.49 -0.85 -0.80
C 0.08 -0.53 -2.91
C 2.74 -0.97 -1.70
H -0.90 2.21 -0.56
C 4.20 0.51 0.78
H -5.11 1.28 3.53
H 5.83 -0.47 -0.20
C 1.80 -0.31 0.60
C -4.22 1.15 2.93
H 2.52 -1.69 -2.48
H 2.90 -0.01 -2.21
H -0.26 -1.56 -2.87
H 0.85 -0.06 1.08
H 4.90 0.58 -1.24
H 2.47 1.52 1.51
C -3.09 -2.44 0.52
SMILES: C[C@@H](c1cc2c(c3c1SC3)CCSC2)C1CCCCCC1

38
C16H17N5
H -1.09 1.57 -0.82
C 1.54 -2.46 1.33
C 1.94 2.96 0.38
H 2.51 3.82 0.03
C -2.78 -0.32 -0.06
N 3.61 -1.30 0.97
C 2.90 -2.36 1.42
C -0.63 -1.45 0.63
N -0.07 3.40 -3.64
H 1.42 1.87 -3.64
C -2.84 -2.69 0.65
N 0.84 2.77 -1.79
H -2.87 -2.97 -0.41
H 2.50 1.71 -1.28
H -3.38 -3.46 1.20
C 0.79 -1.41 0.75
H 1.04 -3.34 1.72
C 2.93 -0.32 0.43
H 3.53 0.52 0.08
C 0.81 2.58 -3.11
H -1.36 -2.67 2.22
C -0.54 0.74 -0.39
H -0.88 -3.57 0.79
N -0.59 4.09 -2.60
H 3.48 -3.16 1.87
C 1.52 -0.29 0.28
C -1.28 -0.37 0.08
C -1.39 -2.66 1.12
H -3.12 0.70 0.17
C -3.48 -1.33 0.83
C 1.59 2.03 -0.77
H -3.40 -1.02 1.88
C 0.82 0.81 -0.31
H 2.54 2.42 1.11
H 1.04 3.32 0.86
N -0.06 3.72 -1.48
H -3.05 -0.50 -1.10
H -4.55 -1.37 0.59
SMILES: C[C@@H](c1cc2c(c3ccncc13)CCCC2)n1cnnn1

38
C12H16FN5O2S2
C 0.89 0.99 -2.63
S 0.83 3.26 -1.20
H -1.26 -4.28 0.72
N 2.33 -0.44 -3.01
H -1.62 -2.67 2.69
O 1.92 3.93 -1.82
H 2.19 2.76 2.16
C -2.46 -1.11 1.48
S -0.97 1.27 1.11
H -3.14 -1.04 0.63
H 2.45 1.95 -0.19
C -1.17 -0.44 1.10
N -3.09 -0.38 2.58
C 0.03 -2.57 0.57
F 0.67 -2.93 -0.62
N 0.21 2.14 -2.26
H 2.33 4.12 1.03
H 3.25 -0.84 -3.11
H -3.99 -0.77 2.79
H -3.11 -3.13 1.86
H 0.75 3.67 1.69
N 2.20 0.86 -2.61
C 0.64 1.13 0.50
C -2.17 -2.59 1.74
C 1.49 2.31 0.18
H 1.96 -0.48 -0.06
O -0.33 3.97 -0.76
H -1.83 -2.99 -0.35
H -0.77 1.99 -2.10
C 1.70 3.29 1.34
H -2.52 -0.45 3.42
C 1.14 -0.99 -3.25
N 0.18 -0.11 -3.02
H 0.67 -2.98 1.37
C 1.00 -0.18 0.33
H 1.00 -2.00 -3.56
C -1.34 -3.20 0.61
C -0.04 -1.08 0.67
SMILES: C[C@@H](c1cc2c(s1)[C@H](N)CC[C@H]2F)S(=O)(=O)Nc1nc[nH]n1